# Geometry, computed (isolated molecules, Å, at the energy minimum)

23
C10H9NO2S
H -1.7603 -0.1893 4.0894
H 1.7258 2.1697 0.5375
C -1.8028 0.5143 3.2626
H -0.8933 -2.8735 -3.2620
H -0.5027 -0.5082 -4.3013
H 1.8614 0.2811 1.9491
C -0.2858 -0.7744 -3.2784
O -0.6904 -1.6007 2.1831
C 0.2558 0.1302 -2.3074
H -2.0143 1.5154 3.6189
C 1.3011 1.5631 -0.2530
H 0.4859 1.9938 -3.3776
C 0.9857 0.2397 0.0082
C -0.0930 -0.5588 2.0965
S -0.0661 -2.1365 -1.0862
C 1.2150 -0.3700 1.3638
C 0.6162 1.4789 -2.4331
O -0.5271 0.5977 2.6156
H -2.5606 0.1881 2.5551
C -0.4935 -2.0091 -2.7580
N 1.1244 2.1840 -1.4351
C 0.4391 -0.4847 -1.0576
H 1.6795 -1.3506 1.2698

Structure: COC(=O)Cc1cncc2ccsc12

30
C12H12N4O2
N 0.8513 -0.2121 -0.2364
C -1.8863 -1.0656 0.0475
H -1.2792 -1.8459 -0.4137
C 2.6136 0.1628 -1.9093
H -0.7582 3.6799 -2.0407
H -3.5135 0.9042 -0.8034
C -0.1475 0.6508 -0.6714
N -2.2352 2.3733 -1.4601
H 1.1257 2.2528 -1.3610
C 3.1278 -0.8378 0.1678
C -0.9510 2.7063 -1.6091
H 1.9600 0.5915 -2.6532
H -2.1129 -2.0426 3.9589
O -2.7834 -1.1008 2.2332
H 2.8467 -1.2008 1.1496
O -0.5550 -1.2107 2.0473
C 3.9666 -0.0223 -2.1782
H -2.9346 -1.2581 -0.1636
N 4.8429 -0.5710 -1.3429
C -1.4921 0.2800 -0.5074
C -2.4709 1.1798 -0.9144
C 0.1135 1.8986 -1.2393
H 0.6351 -0.7302 0.6083
H -3.6143 -1.0791 4.0702
C 2.1590 -0.2565 -0.6707
H 4.3786 0.2823 -3.1306
C -1.6523 -1.1416 1.5364
H -2.0221 -0.2718 3.9789
N 4.4008 -0.9896 -0.1526
C -2.6129 -1.1258 3.6602

Structure: COC(=O)Cc1cnccc1Nc1ccnnc1